Calculated deprotonation enthalpies of COC(=O)c1cc(S(C)(=O)=O)oc1C(F)(F)F (isolated molecules, 298.15 K, machine-learned potential, ±0.6 kcal/mol):

| ion formed | atom | deprotonation enthalpy (kcal/mol) |
| --- | --- | --- |
| [CH2-]S(=O)(=O)c1cc(C(=O)OC)c(C(F)(F)F)o1 | C | 350.5 |